Computed conformers (isolated molecules, atoms numbered as in the SMILES, hydrogens last, machine-learned potential, ±0.1 kcal/mol):

NS(=O)(=O)c1cc(Nc2cc3ccccc3cn2)[nH]c1C(=O)O:

{"conformer": "1", "shape": "H24-N1-S2-O3 176°; N1-S2-C5-C6 133°; C6-C7-N8-C9 180°; C7-N8-C9-C10 -180°; N19-C20-C21-O22 -173°; hydrogen bond N1-H···O22 2.01 Å; hydrogen bond N19-H···N18 2.03 Å", "energy_above_the_lowest_kcal_per_mol": 0.00}
{"conformer": "2", "shape": "H24-N1-S2-O3 50°; N1-S2-C5-C6 -92°; C6-C7-N8-C9 -176°; C7-N8-C9-C10 175°; N19-C20-C21-O22 6°; hydrogen bond N19-H···N18 2.05 Å; hydrogen bond O23-H···O3 1.72 Å", "energy_above_the_lowest_kcal_per_mol": 0.35}
{"conformer": "3", "shape": "H24-N1-S2-O3 -163°; N1-S2-C5-C6 127°; C6-C7-N8-C9 177°; C7-N8-C9-C10 -176°; N19-C20-C21-O22 -174°; hydrogen bond N1-H···O22 2.16 Å; hydrogen bond N19-H···N18 2.04 Å", "energy_above_the_lowest_kcal_per_mol": 1.71}
{"conformer": "4", "shape": "H24-N1-S2-O3 19°; N1-S2-C5-C6 -122°; C6-C7-N8-C9 176°; C7-N8-C9-C10 -176°; N19-C20-C21-O22 -4°; hydrogen bond N19-H···N18 2.05 Å", "energy_above_the_lowest_kcal_per_mol": 2.67}

CSc1cccc(Cc2ccccc2)n1:

{"conformer": "1", "shape": "C1-S2-C3-C4 177°; C6-C7-C8-C9 -112°; C7-C8-C9-C10 -87°", "energy_above_the_lowest_kcal_per_mol": 0.00}
{"conformer": "2", "shape": "C1-S2-C3-C4 176°; C6-C7-C8-C9 -101°; C7-C8-C9-C10 -74°", "energy_above_the_lowest_kcal_per_mol": 0.04}
{"conformer": "3", "shape": "C1-S2-C3-C4 177°; C6-C7-C8-C9 -86°; C7-C8-C9-C10 -67°", "energy_above_the_lowest_kcal_per_mol": 0.13}
{"conformer": "4", "shape": "C1-S2-C3-C4 -180°; C6-C7-C8-C9 -80°; C7-C8-C9-C10 119°", "energy_above_the_lowest_kcal_per_mol": 0.20}
{"conformer": "5", "shape": "C1-S2-C3-C4 -179°; C6-C7-C8-C9 69°; C7-C8-C9-C10 63°", "energy_above_the_lowest_kcal_per_mol": 0.34}

C#CCCC(=O)/N=C/C1CCC1:

{"conformer": "1", "shape": "C2-C3-C4-C5 179°; C3-C4-C5-O6 6°; C4-C5-N7-C8 134°; N7-C8-C9-C10 128°", "energy_above_the_lowest_kcal_per_mol": 0.00}
{"conformer": "2", "shape": "C2-C3-C4-C5 -180°; C3-C4-C5-O6 4°; C4-C5-N7-C8 134°; N7-C8-C9-C10 107°", "energy_above_the_lowest_kcal_per_mol": 0.00}
{"conformer": "3", "shape": "C2-C3-C4-C5 178°; C3-C4-C5-O6 3°; C4-C5-N7-C8 131°; N7-C8-C9-C10 -3°", "energy_above_the_lowest_kcal_per_mol": 0.03}
{"conformer": "4", "shape": "C2-C3-C4-C5 58°; C3-C4-C5-O6 -140°; C4-C5-N7-C8 -126°; N7-C8-C9-C10 133°", "energy_above_the_lowest_kcal_per_mol": 0.04}
{"conformer": "5", "shape": "C2-C3-C4-C5 180°; C3-C4-C5-O6 -7°; C4-C5-N7-C8 -136°; N7-C8-C9-C10 -131°", "energy_above_the_lowest_kcal_per_mol": 0.72}

CN(C)C/C=C/C(=O)Cc1ccccc1:

{"conformer": "1", "shape": "C1-N2-C4-C5 -173°; N2-C4-C5-C6 -135°; C5-C6-C7-O8 176°; C6-C7-C9-C10 -70°; C7-C9-C10-C11 -52°", "energy_above_the_lowest_kcal_per_mol": 0.00}
{"conformer": "2", "shape": "C1-N2-C4-C5 -172°; N2-C4-C5-C6 -133°; C5-C6-C7-O8 177°; C6-C7-C9-C10 -76°; C7-C9-C10-C11 -59°", "energy_above_the_lowest_kcal_per_mol": 0.06}
{"conformer": "3", "shape": "C1-N2-C4-C5 69°; N2-C4-C5-C6 -129°; C5-C6-C7-O8 179°; C6-C7-C9-C10 77°; C7-C9-C10-C11 -125°", "energy_above_the_lowest_kcal_per_mol": 0.62}
{"conformer": "4", "shape": "C1-N2-C4-C5 -163°; N2-C4-C5-C6 12°; C5-C6-C7-O8 -3°; C6-C7-C9-C10 -61°; C7-C9-C10-C11 -66°", "energy_above_the_lowest_kcal_per_mol": 0.69}
{"conformer": "5", "shape": "C1-N2-C4-C5 -68°; N2-C4-C5-C6 125°; C5-C6-C7-O8 -5°; C6-C7-C9-C10 -61°; C7-C9-C10-C11 -59°", "energy_above_the_lowest_kcal_per_mol": 1.03}

Cc1nn[nH]c1C[C@H](O)c1ncc(/C=N\O)s1:

{"conformer": "1", "shape": "N5-C6-C7-C8 45°; C6-C7-C8-O9 -62°; C7-C8-O9-H25 -125°; C7-C8-C10-N11 123°; C12-C13-C14-N15 180°; hydrogen bond N5-H···O9 2.19 Å; hydrogen bond O9-H···N11 2.01 Å", "energy_above_the_lowest_kcal_per_mol": 0.00}
{"conformer": "2", "shape": "N5-C6-C7-C8 -64°; C6-C7-C8-O9 65°; C7-C8-O9-H25 175°; C7-C8-C10-N11 -77°; C12-C13-C14-N15 180°", "energy_above_the_lowest_kcal_per_mol": 0.65}
{"conformer": "3", "shape": "N5-C6-C7-C8 -55°; C6-C7-C8-O9 65°; C7-C8-O9-H25 -139°; C7-C8-C10-N11 130°; C12-C13-C14-N15 0°; hydrogen bond O9-H···N11 2.04 Å", "energy_above_the_lowest_kcal_per_mol": 1.21}
{"conformer": "4", "shape": "N5-C6-C7-C8 -65°; C6-C7-C8-O9 64°; C7-C8-O9-H25 174°; C7-C8-C10-N11 -79°; C12-C13-C14-N15 -1°", "energy_above_the_lowest_kcal_per_mol": 2.01}

C=Cc1coc(C(C)C)n1:

{"conformer": "1", "shape": "C1-C2-C3-C4 179°; O5-C6-C7-C8 -61°", "energy_above_the_lowest_kcal_per_mol": 0.00}
{"conformer": "2", "shape": "C1-C2-C3-C4 180°; O5-C6-C7-C8 -119°", "energy_above_the_lowest_kcal_per_mol": 0.31}
{"conformer": "3", "shape": "C1-C2-C3-C4 1°; O5-C6-C7-C8 -62°", "energy_above_the_lowest_kcal_per_mol": 1.81}
{"conformer": "4", "shape": "C1-C2-C3-C4 0°; O5-C6-C7-C8 -119°", "energy_above_the_lowest_kcal_per_mol": 2.12}